Calculated electron affinities of radicals (gas phase, 298.15 K, from a machine-learned potential, ±0.6 kcal/mol):

| radical | anion | electron affinity (kcal/mol) |
| --- | --- | --- |
| [CH2]C(=O)c1cccc(NCC(N)=O)c1 | [CH2-]C(=O)c1cccc(NCC(N)=O)c1 | 51.2 |
| CC(=O)c1cccc([N]CC(N)=O)c1 | CC(=O)c1cccc([N-]CC(N)=O)c1 | 56.4 |
| CC(=O)c1cccc(N[CH]C(N)=O)c1 | CC(=O)c1cccc(N[CH-]C(N)=O)c1 | 38.5 |
| CC(=O)c1cccc(NCC([NH])=O)c1 | CC(=O)c1cccc(NCC([NH-])=O)c1 | 82.5 |